Enthalpies of homolysis (computed, isolated molecules, 298.15 K, some bonds left out, machine-learned potential, ±1.8 kJ/mol)

C=CNc1ccco1:

bond  radicals formed       enthalpy of homolysis (kJ/mol)
N-H   C=C[N]c1ccco1 + [H]   312
C-N   [CH]=C + [NH]c1ccco1  320
C-N   C=C[NH] + [c]1ccco1   399
C-H   C=[C]Nc1ccco1 + [H]   448
C-H   [CH]=CNc1ccco1 + [H]  469
C-H   C=CNc1[c]cco1 + [H]   501
C-H   C=CNc1cc[c]o1 + [H]   507

CC(C)C1CO1:

bond  radicals formed       enthalpy of homolysis (kJ/mol)
C-C   [CH3] + C[CH]C1CO1    362
C-C   C[CH]C + [CH]1CO1     398
C-H   C[C](C)C1CO1 + [H]    398
C-H   [CH2]C(C)C1CO1 + [H]  426
C-H   CC(C)[C]1CO1 + [H]    429
C-H   CC(C)C1[CH]O1 + [H]   434

COc1cnsc1:

bond  radicals formed      enthalpy of homolysis (kJ/mol)
C-O   [CH3] + [O]c1cnsc1   265
C-H   [CH2]Oc1cnsc1 + [H]  411
C-O   C[O] + [c]1cnsc1     429
C-H   COc1[c]nsc1 + [H]    467
C-H   COc1[c]snc1 + [H]    492

Clc1ccc[nH]1:

bond  radicals formed       enthalpy of homolysis (kJ/mol)
N-H   ClC1=CC=C[N]1 + [H]   376
C-Cl  [Cl] + [c]1ccc[nH]1   425
C-H   Clc1c[c]c[nH]1 + [H]  500
C-H   Clc1cc[c][nH]1 + [H]  503
C-H   Clc1[c]cc[nH]1 + [H]  505

C=CN(C)C:

bond  radicals formed     enthalpy of homolysis (kJ/mol)
C-N   C=C[N]C + [CH3]     289
C-H   [CH2]N(C)C=C + [H]  380
C-N   [CH]=C + C[N]C      400
C-H   C=[C]N(C)C + [H]    448
C-H   [CH]=CN(C)C + [H]   471

C=CCCC(Cl)C=C:

bond  radicals formed           enthalpy of homolysis (kJ/mol)
C-Cl  C=C[CH]CCC=C + [Cl]       300
C-C   [CH2]C=C + [CH2]C(Cl)C=C  316
C-C   [CH2]CC=C + C=C[CH]Cl     316
C-H   C=CCC[C](Cl)C=C + [H]     349
C-H   C=C[CH]CC(Cl)C=C + [H]    359
C-C   C=CCC[CH]Cl + [CH]=C      414
C-H   C=CC[CH]C(Cl)C=C + [H]    414
C-C   [CH]=C + [CH2]CC(Cl)C=C   423
C-H   C=[C]C(Cl)CCC=C + [H]     452
C-H   C=[C]CCC(Cl)C=C + [H]     452
C-H   [CH]=CCCC(Cl)C=C + [H]    467
C-H   [CH]=CC(Cl)CCC=C + [H]    467

O=C=NCC1CC1:

bond  radicals formed        enthalpy of homolysis (kJ/mol)
C-N   [N]=C=O + [CH2]C1CC1   375
C-H   O=C=N[CH]C1CC1 + [H]   381
C-C   [CH2]N=C=O + [CH]1CC1  391
C-H   O=C=NC[C]1CC1 + [H]    450
C-H   O=C=NCC1[CH]C1 + [H]   457

C#Cc1nc(N)cs1:

bond  radicals formed         enthalpy of homolysis (kJ/mol)
N-H   C#Cc1nc([NH])cs1 + [H]  375
C-N   C#Cc1n[c]cs1 + [NH2]    450
C-H   C#Cc1nc(N)[c]s1 + [H]   478
C-H   [C]#Cc1nc(N)cs1 + [H]   527
C-C   [C]#C + Nc1cs[c]n1      575